Enthalpies of isomers, calculated (isolated molecules, 298.15 K, ±0.4 kcal/mol):

**C7H17NSi**

isomer	enthalpy above the lowest of these (kcal/mol)
NC[C@@H]1CC[C@@H]([SiH3])CC1	19.0
CC[C@H]1N[C@@H]1[Si](C)(C)C	15.7
C[Si](C)(C)[C@H]1C[C@@H]1CN	11.8
C/C(=C\[Si](C)(C)C)CN	4.5
CCCC(=N)[Si](C)(C)C	1.7
C[Si](C)(C)[C@H]1CCNC1	0.0

**C5H11NOSi**

isomer	enthalpy above the lowest of these (kcal/mol)
C/N=C(\[SiH3])C[C@H]1CO1	75.5
C=C[C@H](N)O/C=C/[SiH3]	60.8
C#C[SiH2]OCN(C)C	47.5
C/N=C(\[SiH3])CC(C)=O	46.0
NC/C=C/C(=O)C[SiH3]	44.0
N#CCC[C@H]([SiH3])CO	39.0
NC(=O)C[SiH2]C1CC1	26.5
C[Si](C)(C)CN=C=O	0.0